## Effects of one substituent (computed, gas phase, 298.15 K, ±0.6 kcal/mol)

### Bond dissociation enthalpy

substituent: molecule; product; bond dissociation enthalpy (kcal/mol)
4-fluorophenyl: N#CCc1ccc(-c2ccc(F)cc2)cc1; N#CCc1c[c]c(-c2ccc(F)cc2)cc1 + [H]; 112.8
nitro: N#CCc1ccc([N+](=O)[O-])cc1; N#CCc1c[c]c([N+](=O)[O-])cc1 + [H]; 115.9
cyano: N#CCc1ccc(C#N)cc1; N#CCc1c[c]c(C#N)cc1 + [H]; 114.9
phenoxy: N#CCc1ccc(Oc2ccccc2)cc1; N#CCc1c[c]c(Oc2ccccc2)cc1 + [H]; 113.8
acetyl: CC(=O)c1ccc(CC#N)cc1; CC(=O)c1[c]cc(CC#N)cc1 + [H]; 113.0
amino: N#CCc1ccc(N)cc1; N#CCc1c[c]c(N)cc1 + [H]; 113.5
4-nitrophenyl: N#CCc1ccc(-c2ccc([N+](=O)[O-])cc2)cc1; N#CCc1c[c]c(-c2ccc([N+](=O)[O-])cc2)cc1 + [H]; 112.9

substituent: molecule; product; bond dissociation enthalpy (kcal/mol)
dihydroxyboryl: N=C(CB(O)O)OCc1ccc([N+](=O)[O-])cc1; N=C(CB(O)O)O[CH]c1ccc([N+](=O)[O-])cc1 + [H]; 86.1
ethynyl: C#CCC(=N)OCc1ccc([N+](=O)[O-])cc1; C#CCC(=N)O[CH]c1ccc([N+](=O)[O-])cc1 + [H]; 89.5
methoxy: COCC(=N)OCc1ccc([N+](=O)[O-])cc1; COCC(=N)O[CH]c1ccc([N+](=O)[O-])cc1 + [H]; 87.1
acetyl: CC(=O)CC(=N)OCc1ccc([N+](=O)[O-])cc1; CC(=O)CC(=N)O[CH]c1ccc([N+](=O)[O-])cc1 + [H]; 88.0
isopropyl: CC(C)CC(=N)OCc1ccc([N+](=O)[O-])cc1; CC(C)CC(=N)O[CH]c1ccc([N+](=O)[O-])cc1 + [H]; 84.1
H: CC(=N)OCc1ccc([N+](=O)[O-])cc1; CC(=N)O[CH]c1ccc([N+](=O)[O-])cc1 + [H]; 84.0
acetoxy: CC(=O)OCC(=N)OCc1ccc([N+](=O)[O-])cc1; CC(=O)OCC(=N)O[CH]c1ccc([N+](=O)[O-])cc1 + [H]; 84.9
cyclobutyl: N=C(CC1CCC1)OCc1ccc([N+](=O)[O-])cc1; N=C(CC1CCC1)O[CH]c1ccc([N+](=O)[O-])cc1 + [H]; 86.9

### Deprotonation enthalpy

substituent: molecule; product; deprotonation enthalpy (kcal/mol)
4-fluorophenyl: Fc1ccc(-c2c[nH]c3ccccc23)cc1; Fc1ccc(-c2c[n-]c3ccccc23)cc1; 341.2
bromo: Brc1c[nH]c2ccccc12; Brc1c[n-]c2ccccc12; 341.2
ethynyl: C#Cc1c[nH]c2ccccc12; C#Cc1c[n-]c2ccccc12; 341.0
fluoromethyl: FCc1c[nH]c2ccccc12; FCc1c[n-]c2ccccc12; 343.4
oxiranyl: c1ccc2c(C3CO3)c[nH]c2c1; c1ccc2c(C3CO3)c[n-]c2c1; 345.0
fluoro: Fc1c[nH]c2ccccc12; Fc1c[n-]c2ccccc12; 345.4
formyl: O=Cc1c[nH]c2ccccc12; O=Cc1c[n-]c2ccccc12; 334.4
2-oxopropyl: CC(=O)Cc1c[nH]c2ccccc12; CC(=O)Cc1c[n-]c2ccccc12; 343.3
methoxycarbonyl: COC(=O)c1c[nH]c2ccccc12; COC(=O)c1c[n-]c2ccccc12; 337.8
4-nitrophenyl: O=[N+]([O-])c1ccc(-c2c[nH]c3ccccc23)cc1; O=[N+]([O-])c1ccc(-c2c[n-]c3ccccc23)cc1; 331.3
trifluoromethyl: FC(F)(F)c1c[nH]c2ccccc12; FC(F)(F)c1c[n-]c2ccccc12; 337.2
methylthio: CSc1c[nH]c2ccccc12; CSc1c[n-]c2ccccc12; 342.8
methoxymethyl: COCc1c[nH]c2ccccc12; COCc1c[n-]c2ccccc12; 346.0
methyl: Cc1c[nH]c2ccccc12; Cc1c[n-]c2ccccc12; 350.9
methoxy: COc1c[nH]c2ccccc12; COc1c[n-]c2ccccc12; 350.3
dimethylphosphino: CP(C)c1c[nH]c2ccccc12; CP(C)c1c[n-]c2ccccc12; 343.2
cyclobutyl: c1ccc2c(C3CCC3)c[nH]c2c1; c1ccc2c(C3CCC3)c[n-]c2c1; 348.8
dimethylamino: CN(C)c1c[nH]c2ccccc12; CN(C)c1c[n-]c2ccccc12; 350.0
cyano: N#Cc1c[nH]c2ccccc12; N#Cc1c[n-]c2ccccc12; 332.0
allyl: C=CCc1c[nH]c2ccccc12; C=CCc1c[n-]c2ccccc12; 348.7
4-chlorophenyl: Clc1ccc(-c2c[nH]c3ccccc23)cc1; Clc1ccc(-c2c[n-]c3ccccc23)cc1; 339.4
nitro: O=[N+]([O-])c1c[nH]c2ccccc12; O=[N+]([O-])c1c[n-]c2ccccc12; 327.7
aminomethyl: NCc1c[nH]c2ccccc12; NCc1c[n-]c2ccccc12; 346.9
carboxy: O=C(O)c1c[nH]c2ccccc12; O=C(O)c1c[n-]c2ccccc12; 336.3
propargyl: C#CCc1c[nH]c2ccccc12; C#CCc1c[n-]c2ccccc12; 347.2
dihydroxyboryl: OB(O)c1c[nH]c2ccccc12; OB(O)c1c[n-]c2ccccc12; 341.7
4-cyanophenyl: N#Cc1ccc(-c2c[nH]c3ccccc23)cc1; N#Cc1ccc(-c2c[n-]c3ccccc23)cc1; 333.3
propynyl: CC#Cc1c[nH]c2ccccc12; CC#Cc1c[n-]c2ccccc12; 343.8
amino: Nc1c[nH]c2ccccc12; Nc1c[n-]c2ccccc12; 351.4
trifluoromethoxy: FC(F)(F)Oc1c[nH]c2ccccc12; FC(F)(F)Oc1c[n-]c2ccccc12; 339.7
acetyl: CC(=O)c1c[nH]c2ccccc12; CC(=O)c1c[n-]c2ccccc12; 336.4
ethyl: CCc1c[nH]c2ccccc12; CCc1c[n-]c2ccccc12; 350.1
carbamoyl: NC(=O)c1c[nH]c2ccccc12; NC(=O)c1c[n-]c2ccccc12; 337.9
hydroxymethyl: OCc1c[nH]c2ccccc12; OCc1c[n-]c2ccccc12; 344.3
4-methoxyphenyl: COc1ccc(-c2c[nH]c3ccccc23)cc1; COc1ccc(-c2c[n-]c3ccccc23)cc1; 344.2
benzyl: c1ccc(Cc2c[nH]c3ccccc23)cc1; c1ccc(Cc2c[n-]c3ccccc23)cc1; 347.1
4-aminophenyl: Nc1ccc(-c2c[nH]c3ccccc23)cc1; Nc1ccc(-c2c[n-]c3ccccc23)cc1; 345.4
isopropenyl: C=C(C)c1c[nH]c2ccccc12; C=C(C)c1c[n-]c2ccccc12; 344.1
trimethylsilyl: C[Si](C)(C)c1c[nH]c2ccccc12; C[Si](C)(C)c1c[n-]c2ccccc12; 345.1
phenoxy: c1ccc(Oc2c[nH]c3ccccc23)cc1; c1ccc(Oc2c[n-]c3ccccc23)cc1; 343.3